**Calculated bonds broken and formed (gas phase, 298.15 K, bond dissociation enthalpies in kJ/mol, machine-learned potential, ±2 kJ/mol)**

O=C(O)N(c1ccc(F)cc1)c1cccs1 + Br (hydrogen bromide) → Brc1cccs1 (2-bromothiophene) + O=C(O)Nc1ccc(F)cc1; broken C-N in O=C(O)N(c1ccc(F)cc1)c1cccs1 400.7, Br-H in Br (hydrogen bromide) 364.7; formed C-Br in Brc1cccs1 (2-bromothiophene) 350.0, N-H in O=C(O)Nc1ccc(F)cc1 410.5; ΔH 765.4 - 760.5 = 4.9 kJ/mol

O=C(O)NC(=O)O + C (methane) → CO (methanol) + O=CNC(=O)O; broken O-C in O=C(O)NC(=O)O 471.5, C-H in C (methane) 438.0; formed O-C in CO (methanol) 384.1, C-H in O=CNC(=O)O 407.3; ΔH 909.5 - 791.4 = 118.1 kJ/mol

O=C(O)NCl + O (water) → O=C(O)O + NCl; broken C-N in O=C(O)NCl 350.4, O-H in O (water) 496.4; formed C-O in O=C(O)O 465.2, N-H in NCl 383.6; ΔH 846.8 - 848.8 = -2.0 kJ/mol

O=C(O)Nc1ccc(C(F)(F)F)cc1 + ClCl (chlorine) → FC(F)(F)c1ccc(Cl)cc1 + O=C(O)NCl; broken C-N in O=C(O)Nc1ccc(C(F)(F)F)cc1 468.5, Cl-Cl in ClCl (chlorine) 242.0; formed C-Cl in FC(F)(F)c1ccc(Cl)cc1 404.6, N-Cl in O=C(O)NCl 263.7; ΔH 710.5 - 668.3 = 42.2 kJ/mol

O=C(O)Nc1ccco1 + ClCl (chlorine) → O=C(O)NCl + Clc1ccco1 (2-chlorofuran); broken N-C in O=C(O)Nc1ccco1 495.0, Cl-Cl in ClCl (chlorine) 242.0; formed N-Cl in O=C(O)NCl 263.7, C-Cl in Clc1ccco1 (2-chlorofuran) 423.1; ΔH 737.0 - 686.8 = 50.2 kJ/mol